## Reaction energies (computed, gas phase, 298.15 K, ±2 kJ/mol)

reaction: type | ΔH (kJ/mol)
Cc1ccc(C=O)[nH]1 + O[N+](=O)[O-] (nitric acid) -> Cc1cc([N+](=O)[O-])c(C=O)[nH]1 + O (water): nitration of the aromatic ring with nitric acid | -117
O=C1C=CC=CC1 + [H][H] (hydrogen) -> OC1C=CC=CC1: hydrogenation of the C=O bond | -42